Conformers, computed (gas phase, atoms numbered as in the SMILES, hydrogens last, ±0.1 kcal/mol)

CC(C)(C)c1ccccc1-c1ccccc1

conformer: shape | ΔE (kcal/mol)
- 1: C1-C2-C5-C6 -3°; C9-C10-C11-C12 85° | 0.00
- 2: C1-C2-C5-C6 -170°; C9-C10-C11-C12 -93° | 1.20
- 3: C1-C2-C5-C6 -176°; C9-C10-C11-C12 -94° | 1.26

C#CCCN(C)/C=C/C(C)C

- 1: C2-C3-C4-N5 -178°; C3-C4-N5-C6 -68°; C4-N5-C7-C8 -148°; C7-C8-C9-C10 114° | 0.00
- 2: C2-C3-C4-N5 -178°; C3-C4-N5-C6 -69°; C4-N5-C7-C8 -148°; C7-C8-C9-C10 -3° | 0.47
- 3: C2-C3-C4-N5 -178°; C3-C4-N5-C6 -68°; C4-N5-C7-C8 -148°; C7-C8-C9-C10 -4° | 0.50
- 4: C2-C3-C4-N5 74°; C3-C4-N5-C6 -74°; C4-N5-C7-C8 -150°; C7-C8-C9-C10 -123° | 0.83
- 5: C2-C3-C4-N5 176°; C3-C4-N5-C6 71°; C4-N5-C7-C8 -10°; C7-C8-C9-C10 114° | 0.87

CN(C)c1ccc2cc(CO)oc2c1

- 1: C1-N2-C4-C5 167°; C8-C9-C10-O11 -114°; C9-C10-O11-H26 -56° | 0.00
- 2: C1-N2-C4-C5 -25°; C8-C9-C10-O11 -114°; C9-C10-O11-H26 -55° | 0.02
- 3: C1-N2-C4-C5 -166°; C8-C9-C10-O11 -110°; C9-C10-O11-H26 51° | 0.37
- 4: C1-N2-C4-C5 166°; C8-C9-C10-O11 0°; C9-C10-O11-H26 179° | 1.70

COc1cccc(OCC2CC2)c1

- 1: C1-O2-C3-C4 -180°; C6-C7-O8-C9 2°; C7-O8-C9-C10 179°; O8-C9-C10-C11 82° | 0.00
- 2: C1-O2-C3-C4 0°; C6-C7-O8-C9 178°; C7-O8-C9-C10 -178°; O8-C9-C10-C11 -82° | 0.01
- 3: C1-O2-C3-C4 0°; C6-C7-O8-C9 2°; C7-O8-C9-C10 178°; O8-C9-C10-C11 82° | 0.48
- 4: C1-O2-C3-C4 1°; C6-C7-O8-C9 -179°; C7-O8-C9-C10 179°; O8-C9-C10-C11 -36° | 0.55
- 5: C1-O2-C3-C4 -180°; C6-C7-O8-C9 0°; C7-O8-C9-C10 -180°; O8-C9-C10-C11 -36° | 0.56

CC(=O)C/C=C\C=C/B(O)O

- 1: C1-C2-C4-C5 -81°; C2-C4-C5-C6 103°; C5-C6-C7-C8 -177°; C7-C8-B9-O10 -180°; C8-B9-O10-H21 0° | 0.00
- 2: C1-C2-C4-C5 -67°; C2-C4-C5-C6 -78°; C5-C6-C7-C8 180°; C7-C8-B9-O10 180°; C8-B9-O10-H21 179° | 3.04
- 3: C1-C2-C4-C5 -69°; C2-C4-C5-C6 -78°; C5-C6-C7-C8 -179°; C7-C8-B9-O10 176°; C8-B9-O10-H21 180° | 3.06

CC(=O)C/C=C\C=C\B(O)O

- 1: C1-C2-C4-C5 -73°; C2-C4-C5-C6 -71°; C5-C6-C7-C8 176°; C7-C8-B9-O10 14°; C8-B9-O10-H21 4° | 0.00
- 2: C1-C2-C4-C5 -50°; C2-C4-C5-C6 -90°; C5-C6-C7-C8 179°; C7-C8-B9-O10 176°; C8-B9-O10-H21 0° | 1.31